# Calculated reaction enthalpies from bond strengths (gas phase, 298.15 K, bond dissociation enthalpies in kJ/mol, ±2 kJ/mol)

CN(C)C=CN(C)C + hydrogen fluoride, F -> fluoromethane, CF + CNC=CN(C)C: ΔH 42 kJ/mol
  broken: C-N in CN(C)C=CN(C)C 248, F-H in hydrogen fluoride, F 570
  formed: C-F in fluoromethane, CF 461, N-H in CNC=CN(C)C 315

CC(C)(C)c1cnc(Br)cn1 + chloromethane, CCl -> ethane, CC + CC(C)(Cl)c1cnc(Br)cn1: ΔH -7 kJ/mol
  broken: C-C in CC(C)(C)c1cnc(Br)cn1 316, C-Cl in chloromethane, CCl 350
  formed: C-C in ethane, CC 377, C-Cl in CC(C)(Cl)c1cnc(Br)cn1 296

C=CCNC(=O)c1cccc(C(N)=O)c1 + bromine, BrBr -> NC(=O)c1cccc(C(=O)NCBr)c1 + C=CBr: ΔH -18 kJ/mol
  broken: C-C in C=CCNC(=O)c1cccc(C(N)=O)c1 390, Br-Br in bromine, BrBr 192
  formed: C-Br in NC(=O)c1cccc(C(=O)NCBr)c1 266, C-Br in C=CBr 334

C=CCOC=O + hydrogen peroxide, OO -> water, O + O=COCC=CO: ΔH -282 kJ/mol
  broken: H-C in C=CCOC=O 466, O-O in hydrogen peroxide, OO 210
  formed: H-O in water, O 496, C-O in O=COCC=CO 462

CS(=O)(=O)CC(=O)OCC=O + hydrogen chloride, Cl -> CS(=O)(=O)CCl + O=CCOC=O: ΔH 66 kJ/mol
  broken: C-C in CS(=O)(=O)CC(=O)OCC=O 400, Cl-H in hydrogen chloride, Cl 431
  formed: C-Cl in CS(=O)(=O)CCl 345, C-H in O=CCOC=O 420